# Computed reaction energies (gas phase, 298.15 K, ±0.9 kcal/mol)

{"reaction": "c1ccc(-c2ccc3cc(C4CC4)oc3c2)cc1 + hydrogen ([H][H]) -> CC(C)c1cc2ccc(-c3ccccc3)cc2o1", "heat_of_reaction_kcal_per_mol": -37.1}
{"reaction": "c1ccc(-c2ccc3cc(C4CC4)oc3c2)cc1 + hydrogen ([H][H]) -> CCCc1cc2ccc(-c3ccccc3)cc2o1", "heat_of_reaction_kcal_per_mol": -35.8}
{"reaction": "c1ccc(-c2ccc3cc(C4CC4)oc3c2)cc1 + chlorine (ClCl) -> Clc1cc2cc(C3CC3)oc2cc1-c1ccccc1 + hydrogen chloride (Cl)", "heat_of_reaction_kcal_per_mol": -26.2}
{"reaction": "c1ccc(-c2ccc3cc(C4CC4)oc3c2)cc1 + chlorine (ClCl) -> ClC1(c2cc3ccc(-c4ccccc4)cc3o2)CC1 + hydrogen chloride (Cl)", "heat_of_reaction_kcal_per_mol": -26.4}
{"reaction": "c1ccc(-c2ccc3cc(C4CC4)oc3c2)cc1 + nitric acid (O[N+](=O)[O-]) -> O=[N+]([O-])c1cc(-c2ccccc2)cc2oc(C3CC3)cc12 + water (O)", "heat_of_reaction_kcal_per_mol": -31.3}
{"reaction": "c1ccc(-c2ccc3cc(C4CC4)oc3c2)cc1 + chlorine (ClCl) -> Clc1ccc(-c2ccc3cc(C4CC4)oc3c2)cc1 + hydrogen chloride (Cl)", "heat_of_reaction_kcal_per_mol": -29.5}
{"reaction": "c1ccc(-c2ccc3cc(C4CC4)oc3c2)cc1 + nitric acid (O[N+](=O)[O-]) -> O=[N+]([O-])c1c(C2CC2)oc2cc(-c3ccccc3)ccc12 + water (O)", "heat_of_reaction_kcal_per_mol": -29.2}
{"reaction": "c1ccc(-c2ccc3cc(C4CC4)oc3c2)cc1 + chlorine (ClCl) -> ClC1CC1c1cc2ccc(-c3ccccc3)cc2o1 + hydrogen chloride (Cl)", "heat_of_reaction_kcal_per_mol": -27.8}
{"reaction": "CC(=O)NCC=Cc1cccc([N+](=O)[O-])c1 + water (O) -> CC(=O)NCCC(O)c1cccc([N+](=O)[O-])c1", "heat_of_reaction_kcal_per_mol": -9.0}
{"reaction": "CC(=O)NCC=Cc1cccc([N+](=O)[O-])c1 + chlorine (ClCl) -> O=C(CCl)NCC=Cc1cccc([N+](=O)[O-])c1 + hydrogen chloride (Cl)", "heat_of_reaction_kcal_per_mol": -26.6}
{"reaction": "CC(=O)NCC=Cc1cccc([N+](=O)[O-])c1 + nitric acid (O[N+](=O)[O-]) -> CC(=O)NCC=Cc1ccc([N+](=O)[O-])c([N+](=O)[O-])c1 + water (O)", "heat_of_reaction_kcal_per_mol": -19.2}
{"reaction": "CC(=O)NCC=Cc1cccc([N+](=O)[O-])c1 + hydrogen chloride (Cl) -> CC(=O)NCC(Cl)Cc1cccc([N+](=O)[O-])c1", "heat_of_reaction_kcal_per_mol": -16.2}
{"reaction": "CC(=O)NCC=Cc1cccc([N+](=O)[O-])c1 + hydrogen bromide (Br) -> CC(=O)NCC(Br)Cc1cccc([N+](=O)[O-])c1", "heat_of_reaction_kcal_per_mol": -17.3}
{"reaction": "CC(=O)NCC=Cc1cccc([N+](=O)[O-])c1 + methane (C) -> CC=Cc1cccc([N+](=O)[O-])c1 + N-methylacetamide (CNC(C)=O)", "heat_of_reaction_kcal_per_mol": 3.6}
{"reaction": "CC(=O)NCC=Cc1cccc([N+](=O)[O-])c1 + water (O) -> acetic acid (CC(=O)O) + NCC=Cc1cccc([N+](=O)[O-])c1", "heat_of_reaction_kcal_per_mol": 5.4}
{"reaction": "CC(=O)NCC=Cc1cccc([N+](=O)[O-])c1 + methane (C) -> C=CCNC(C)=O + Cc1cccc([N+](=O)[O-])c1", "heat_of_reaction_kcal_per_mol": 6.9}